# Tautomers (calculated, gas phase, 298.15 K, machine-learned potential, ±0.016 eV)

tautomer A: tautomer B | ΔH (A to B) (eV) | ΔG (A to B) (eV)
NC=CC=CBr: N=CCC=CBr | 0.245 | 0.232
C=CCCC(N)=O: C=CCCC(=N)O | 0.509 | 0.545
C=CCCC(N)=O: C=CCC=C(N)O | 0.980 | 1.022
C#CC(N)C(=O)NCO: C#CC(N)C(O)=NCO | 0.663 | 0.666
C#CC(N)C(=O)NCO: C#CC(N)=C(O)NCO | 0.612 | 0.603
C#CC(N)C(=O)NCO: C#CC(=N)C(O)NCO | 0.877 | 0.872
Nc1ccc(O)nc1: Nc1ccc(=O)[nH]c1 | 0.127 | 0.118
CSC(=O)CCl: CSC(O)=CCl | 0.627 | 0.642
c1nncc2c1CCN2: C1=NNC=C2CCN=C12 | 0.268 | 0.231